Calculated geometry (gas phase, Å, at the energy minimum)

33
C14H13N3OS2
H 3.0802 -1.6661 -0.5769
C -3.0474 -0.9911 1.6657
H 0.3958 1.0489 1.5246
H 1.2715 -2.8105 0.1744
C 2.6397 -0.7843 -1.0154
S -2.3374 0.3516 -2.1182
S -3.1076 2.7267 0.5820
C -1.5509 0.5891 -0.4753
C 0.9358 0.9184 -1.0689
C -2.5615 1.1294 0.4695
H -1.2173 -0.3824 -0.1209
H -1.3242 -0.3542 -2.6382
N -4.1695 2.3673 1.8322
H -0.1203 -0.3660 2.4442
H 4.1658 -0.6343 -2.5023
H 2.2753 -2.1481 1.4857
H 3.2539 1.4493 -3.4992
C 1.4723 -0.2409 -0.4672
C 1.6022 1.5285 -2.1321
C -3.2357 0.3984 1.4255
H 1.1705 2.4266 -2.5516
H -2.7008 -3.2090 1.9916
C -2.8449 -2.1683 1.8360
C -0.3671 1.5293 -0.6848
C 2.7602 0.9796 -2.6617
N -4.1231 1.1291 2.1738
H 1.5963 0.0966 2.3972
C 0.6700 0.0384 1.8131
C 1.2745 -2.1452 1.0346
C 3.2648 -0.1886 -2.1044
H 0.5706 -2.5292 1.7708
O -0.5278 2.7311 -0.6483
N 0.8364 -0.8202 0.6443

Structure: C#Cc1nnsc1[C@@H](S)C(=O)c1ccccc1N(C)C